**Conformers of CC(=O)C[C@@H](F)CCCl (computed, gas phase, atoms numbered as in the SMILES, hydrogens last, ±0.004 eV)**

conformer: shape, energy above the lowest (eV)
1: C1-C2-C4-C5 166°; C2-C4-C5-F6 175°; C4-C5-C7-C8 -57°; C5-C7-C8-Cl9 84°, 0.000
2: C1-C2-C4-C5 95°; C2-C4-C5-F6 -66°; C4-C5-C7-C8 56°; C5-C7-C8-Cl9 57°, 0.002
3: C1-C2-C4-C5 179°; C2-C4-C5-F6 168°; C4-C5-C7-C8 -177°; C5-C7-C8-Cl9 -66°, 0.007
4: C1-C2-C4-C5 176°; C2-C4-C5-F6 166°; C4-C5-C7-C8 178°; C5-C7-C8-Cl9 179°, 0.008
5: C1-C2-C4-C5 41°; C2-C4-C5-F6 55°; C4-C5-C7-C8 -180°; C5-C7-C8-Cl9 -66°, 0.024